Enthalpies of isomers (computed, isolated molecules, 298.15 K)

C20H29OPS (±1.4 kJ/mol)

{"isomer": "CP(C)[C@H]1CCSCC[C@H]1CC(=O)[C@H]1CCCc2ccccc21", "delta_h_relative_to_the_lowest_isomer_listed_kj_per_mol": 3}
{"isomer": "CP(C)[C@H]1CCSCC[C@@H]1CC(=O)[C@H]1CCCc2ccccc21", "delta_h_relative_to_the_lowest_isomer_listed_kj_per_mol": 4}
{"isomer": "CP(C)[C@H]1CCSCC[C@@H]1CC(=O)[C@@H]1CCCc2ccccc21", "delta_h_relative_to_the_lowest_isomer_listed_kj_per_mol": 3}
{"isomer": "CP(C)[C@H]1CCSCC[C@H]1CC(=O)[C@@H]1CCCc2ccccc21", "delta_h_relative_to_the_lowest_isomer_listed_kj_per_mol": 0}

C4H6O3 (±1.4 kJ/mol)

{"isomer": "O=COC[C@H]1CO1", "delta_h_relative_to_the_lowest_isomer_listed_kj_per_mol": 120}
{"isomer": "O=C(CO)[C@H]1CO1", "delta_h_relative_to_the_lowest_isomer_listed_kj_per_mol": 143}
{"isomer": "CC(=O)COC=O", "delta_h_relative_to_the_lowest_isomer_listed_kj_per_mol": 0}
{"isomer": "CO/C=C/C(=O)O", "delta_h_relative_to_the_lowest_isomer_listed_kj_per_mol": 20}

C5H8F2O (±0.8 kJ/mol)

{"isomer": "F[C@H]1CCC[C@@H](F)O1", "delta_h_relative_to_the_lowest_isomer_listed_kj_per_mol": 0}
{"isomer": "F[C@H]1CCC[C@H](F)O1", "delta_h_relative_to_the_lowest_isomer_listed_kj_per_mol": 2}

C11H12OS (±2 kJ/mol)

{"isomer": "CSC(=C=O)CCc1ccccc1", "delta_h_relative_to_the_lowest_isomer_listed_kj_per_mol": 62}
{"isomer": "O=C(/C=C/c1cccs1)CC1CC1", "delta_h_relative_to_the_lowest_isomer_listed_kj_per_mol": 124}
{"isomer": "C=CS[C@H](C=C)Oc1ccccc1", "delta_h_relative_to_the_lowest_isomer_listed_kj_per_mol": 148}
{"isomer": "C=C(/C=C/c1ccccc1)[S@](C)=O", "delta_h_relative_to_the_lowest_isomer_listed_kj_per_mol": 138}
{"isomer": "CCc1ccc2cc(SC)oc2c1", "delta_h_relative_to_the_lowest_isomer_listed_kj_per_mol": 0}

C15H24OSi (±3 kJ/mol)

{"isomer": "C[Si](C)(C)[C@@H]1CC[C@@H](Oc2ccccc2)CC1", "delta_h_relative_to_the_lowest_isomer_listed_kj_per_mol": 0}
{"isomer": "Cc1ccc([Si](C)(C)C)c([C@H](O)C2CCC2)c1", "delta_h_relative_to_the_lowest_isomer_listed_kj_per_mol": 62}
{"isomer": "CC(C)(C)c1ccc2c(c1)O[C@H]([Si](C)(C)C)C2", "delta_h_relative_to_the_lowest_isomer_listed_kj_per_mol": 1}

C6H8F3N (±0.8 kJ/mol)

{"isomer": "C=C[C@H](F)N/C=C\\C(F)F", "delta_h_relative_to_the_lowest_isomer_listed_kj_per_mol": 4}
{"isomer": "C=C[C@H](F)N/C=C/C(F)F", "delta_h_relative_to_the_lowest_isomer_listed_kj_per_mol": 0}

C4H6O2 (±0.7 kJ/mol)

{"isomer": "O/C=C/[C@H]1CO1", "delta_h_relative_to_the_lowest_isomer_listed_kj_per_mol": 17}
{"isomer": "O/C=C\\[C@H]1CO1", "delta_h_relative_to_the_lowest_isomer_listed_kj_per_mol": 0}

C9H11F3O (±1 kJ/mol)

{"isomer": "C=C(C)[C@H]1CC[C@H](C(F)(F)F)C1=O", "delta_h_relative_to_the_lowest_isomer_listed_kj_per_mol": 0}
{"isomer": "C=C(C)[C@H]1CC[C@@H](C(F)(F)F)C1=O", "delta_h_relative_to_the_lowest_isomer_listed_kj_per_mol": 1}